## Computed geometry (gas phase, Å, at the energy minimum)

### CC(=O)C/C=C/C=C\C=C/[N+](=O)[O-], C9H11NO3

24
CC(=O)C/C=C/C=C\C=C/[N+](=O)[O-]
C -1.0651 1.9195 1.2581
H 3.3284 -4.4112 -1.1660
C 1.5663 -0.2056 -0.2726
H -1.0807 2.6648 2.0349
H -4.4146 1.7438 0.2726
C -2.3138 1.5942 0.6114
H 3.1860 -3.3204 -2.5705
C 0.1107 1.3297 0.9390
N -3.9101 3.0952 1.7818
H -2.2829 0.8372 -0.1618
H -0.4803 -0.0393 -0.6686
H 0.9875 1.6421 1.4944
H 1.7446 -4.0553 -1.8905
O 2.9328 -2.5051 0.4438
C 2.7232 -3.6447 -1.6387
H 2.5456 -0.8610 -2.0557
H 0.9634 -1.5644 -1.8188
C -3.5490 2.0793 0.8170
O -5.1063 3.3599 1.8454
H 2.3955 0.1286 0.3395
C 2.5485 -2.4781 -0.7025
O -3.0437 3.6274 2.4641
C 0.3478 0.3152 -0.0663
C 1.8661 -1.2518 -1.2898

Rotational constants (GHz): 3.058, 0.196, 0.190

### FC(F)(F)OC(=S)Cc1ccccc1, C9H7F3OS

21
FC(F)(F)OC(=S)Cc1ccccc1
S 1.6557 1.8837 -2.0536
H -0.7636 0.4846 -2.3929
C -0.2259 -0.1175 -1.6666
C -2.1301 1.1638 1.3572
F 3.3587 0.7463 0.2569
C 3.2378 -0.2767 -0.5687
C -0.9219 -1.1912 0.5126
H -1.5355 -2.0035 2.3990
C -0.9152 -0.0762 -0.3217
C -2.1365 0.0463 2.1854
C 1.1694 0.4313 -1.5522
H -1.5093 1.9739 -0.5328
H -0.1657 -1.1455 -2.0248
C -1.5320 -1.1314 1.7608
F 4.0074 -0.0749 -1.6238
O 1.9329 -0.5150 -0.9153
C -1.5209 1.1027 0.1096
H -2.6102 0.0931 3.1554
F 3.6534 -1.3682 0.0498
H -2.6007 2.0811 1.6811
H -0.4477 -2.1068 0.1846

Rotational constants (GHz): 1.043, 0.386, 0.328

### OCC[C@@H](O)F, C3H7FO2

13
OCC[C@@H](O)F
C -0.4292 1.2600 -0.3724
C 0.2243 -1.1606 -0.0456
H -0.1744 -2.1518 0.1762
F 0.1372 1.1727 -1.6484
H -1.6776 -0.4409 -0.6756
O 0.4704 1.8157 0.4982
O 1.2062 -0.7983 0.9320
H -1.2639 1.9508 -0.4675
H 1.0527 1.1081 0.8048
C -0.8873 -0.1356 0.0099
H -1.3068 -0.0967 1.0154
H 1.9795 -1.3513 0.8140
H 0.6690 -1.1721 -1.0409

Rotational constants (GHz): 5.145, 2.773, 2.387

### C#CC(=O)Cc1ccccc1, C10H8O

19
C#CC(=O)Cc1ccccc1
H 1.5738 -2.5641 -2.9927
C -1.0147 -0.0221 -2.1433
C -0.1610 0.6504 0.0845
H 0.7162 -0.6785 3.6170
O -2.1659 -0.1334 -2.5010
C 0.4717 -0.3076 2.6319
C -0.0146 -1.0273 -2.4814
H -1.3195 1.8713 -1.2658
H -1.6486 -0.5182 2.9022
C 0.8390 -1.8365 -2.7489
H 0.3554 1.5707 -1.7796
C -0.8576 -0.2181 2.2298
H -2.2052 0.3220 0.6485
C -1.1713 0.2570 0.9628
H 2.5174 0.0140 2.0678
C 1.1666 0.5546 0.4922
H 1.9556 0.8524 -0.1858
C -0.5204 1.1332 -1.2996
C 1.4830 0.0802 1.7613

Rotational constants (GHz): 2.034, 0.761, 0.655

### [SiH3]/C=C/C=N/c1ccncc1, C8H10N2Si

21
[SiH3]/C=C/C=N/c1ccncc1
H -0.4850 -4.5249 2.0941
C 0.9701 -1.8112 3.0974
C -0.1469 1.2293 -1.5615
N 0.4684 -3.0461 3.1569
Si -0.6203 3.5591 -3.0845
H -0.8930 2.9169 -0.6023
H 1.3802 -0.0246 1.9715
C -0.1073 0.4128 -0.3571
C -0.1582 -2.8150 0.8448
H 0.2282 4.7535 -2.9097
C -0.5698 2.5052 -1.5558
H 1.4282 -1.4402 4.0054
C -0.0855 -3.5209 2.0359
H 0.1897 0.7429 -2.4698
H -0.1274 2.7553 -4.2179
H -0.4453 0.8784 0.5745
H -0.6009 -3.2501 -0.0391
C 0.3474 -1.5177 0.8060
H -2.0008 4.0071 -3.3510
N 0.2933 -0.8001 -0.4007
C 0.9350 -1.0096 1.9628

Rotational constants (GHz): 4.492, 0.294, 0.281

### [SiH3]/C=C/C=N\c1ccncc1, C8H10N2Si

21
[SiH3]/C=C/C=N\c1ccncc1
H -2.1479 -1.9329 2.6949
H -0.5431 -2.4800 0.8838
N -3.1279 -0.4533 1.6594
H 4.4859 1.3361 0.9455
C 0.6607 -0.7603 -1.5866
C -2.3332 -0.0131 -0.5711
H 3.6334 3.1345 -0.3826
N -0.4973 -1.2942 -1.5200
C 1.2460 0.1968 -0.6464
C 2.4874 0.6833 -0.8159
H 0.6362 0.5041 0.1957
Si 3.2638 1.9075 0.3483
H -3.9515 0.9718 0.4284
C -3.1830 0.2130 0.5027
H 3.0443 0.3317 -1.6820
H 1.2807 -1.0391 -2.4363
H 2.2882 2.2256 1.4067
H -2.4300 0.5524 -1.4865
C -1.2811 -1.7023 0.7491
C -2.1850 -1.3942 1.7567
C -1.3465 -0.9874 -0.4440

Rotational constants (GHz): 1.750, 0.449, 0.406